**Computed conformers (gas phase, atoms numbered as in the SMILES, hydrogens last, from a machine-learned potential, ±0.4 kJ/mol)**

CO[C@H]1C[C@H]1S(=O)(=O)N[C@H]1CCN[C@H]2CNCC[C@H]2C1:

| conformer | shape | relative energy (kJ/mol) |
| --- | --- | --- |
| 1 | C1-O2-C3-C4 -157°; C4-C5-S6-O7 20°; C5-S6-N9-C10 -105°; S6-N9-C10-C11 156°; N13 on C14 axial; C20 on C19 equatorial | 0.00 |
| 2 | C1-O2-C3-C4 74°; C4-C5-S6-O7 12°; C5-S6-N9-C10 65°; S6-N9-C10-C11 126° | 3.67 |
| 3 | C1-O2-C3-C4 76°; C4-C5-S6-O7 12°; C5-S6-N9-C10 105°; S6-N9-C10-C11 158°; N13 on C14 axial; C20 on C19 equatorial | 4.76 |
| 4 | C1-O2-C3-C4 78°; C4-C5-S6-O7 14°; C5-S6-N9-C10 65°; S6-N9-C10-C11 93°; N13 on C14 axial; C20 on C19 equatorial | 7.68 |
| 5 | C1-O2-C3-C4 76°; C4-C5-S6-O7 31°; C5-S6-N9-C10 -68°; S6-N9-C10-C11 108°; N13 on C14 axial; C20 on C19 equatorial | 14.16 |

CO[C@H]1C[C@@H]1S(=O)(=O)N[C@H]1CCN[C@H]2CNCC[C@H]2C1:

| conformer | shape | relative energy (kJ/mol) |
| --- | --- | --- |
| 1 | C1-O2-C3-C4 86°; C4-C5-S6-O7 94°; C5-S6-N9-C10 67°; S6-N9-C10-C11 136°; N13 on C14 equatorial; C20 on C19 axial | 0.00 |
| 2 | C1-O2-C3-C4 -155°; C4-C5-S6-O7 -35°; C5-S6-N9-C10 62°; S6-N9-C10-C11 140°; N13 on C14 equatorial; C20 on C19 axial | 4.29 |
| 3 | C1-O2-C3-C4 86°; C4-C5-S6-O7 -29°; C5-S6-N9-C10 -90°; S6-N9-C10-C11 155°; N13 on C14 equatorial; C20 on C19 axial | 5.56 |
| 4 | C1-O2-C3-C4 -154°; C4-C5-S6-O7 -161°; C5-S6-N9-C10 -69°; S6-N9-C10-C11 101° | 7.61 |
| 5 | C1-O2-C3-C4 -154°; C4-C5-S6-O7 -40°; C5-S6-N9-C10 89°; S6-N9-C10-C11 79°; N13 on C14 axial; C20 on C19 equatorial | 11.19 |

C=C(CO/C=C\Cl)c1ccco1:

| conformer | shape | relative energy (kJ/mol) |
| --- | --- | --- |
| 1 | C1-C2-C3-O4 128°; C2-C3-O4-C5 -63°; C3-O4-C5-C6 167°; C1-C2-C8-C9 -174° | 0.00 |
| 2 | C1-C2-C3-O4 127°; C2-C3-O4-C5 -63°; C3-O4-C5-C6 165°; C1-C2-C8-C9 -176° | 0.00 |
| 3 | C1-C2-C3-O4 7°; C2-C3-O4-C5 78°; C3-O4-C5-C6 -168°; C1-C2-C8-C9 -179° | 3.46 |
| 4 | C1-C2-C3-O4 -124°; C2-C3-O4-C5 179°; C3-O4-C5-C6 158°; C1-C2-C8-C9 174° | 5.96 |

BrC[C@H](O[C@H]1CCN[C@H]2c3scnc3SCC[C@H]21)[C@@H]1CCSO1:

| conformer | shape | relative energy (kJ/mol) |
| --- | --- | --- |
| 1 | Br1-C2-C3-O4 -76°; C2-C3-O4-C5 138°; C3-O4-C5-C6 150°; C2-C3-C19-C20 170°; O4 on C5 equatorial; C10 on C9 equatorial; C17 on C18 axial | 0.00 |
| 2 | Br1-C2-C3-O4 -68°; C2-C3-O4-C5 115°; C3-O4-C5-C6 79°; C2-C3-C19-C20 62°; O4 on C5 equatorial; C10 on C9 equatorial; C17 on C18 axial | 2.37 |
| 3 | Br1-C2-C3-O4 -62°; C2-C3-O4-C5 172°; C3-O4-C5-C6 178°; C2-C3-C19-C20 -46°; O4 on C5 equatorial; C10 on C9 equatorial; C17 on C18 axial | 4.97 |
| 4 | Br1-C2-C3-O4 54°; C2-C3-O4-C5 69°; C3-O4-C5-C6 129°; C2-C3-C19-C20 76°; O4 on C5 equatorial; C10 on C9 equatorial; C17 on C18 axial | 7.50 |
| 5 | Br1-C2-C3-O4 -158°; C2-C3-O4-C5 -82°; C3-O4-C5-C6 76°; C2-C3-C19-C20 174°; O4 on C5 equatorial; C10 on C9 equatorial; C17 on C18 axial | 7.85 |

BrC[C@H](O[C@H]1CCN[C@H]2c3scnc3SCC[C@@H]21)[C@H]1CCSO1:

| conformer | shape | relative energy (kJ/mol) |
| --- | --- | --- |
| 1 | Br1-C2-C3-O4 61°; C2-C3-O4-C5 82°; C3-O4-C5-C6 85°; C2-C3-C19-C20 -173°; O4 on C5 equatorial; C10 on C9 equatorial; C17 on C18 equatorial | 0.00 |
| 2 | Br1-C2-C3-O4 62°; C2-C3-O4-C5 150°; C3-O4-C5-C6 117°; C2-C3-C19-C20 83°; O4 on C5 equatorial; C10 on C9 equatorial; C17 on C18 equatorial | 0.20 |
| 3 | Br1-C2-C3-O4 -173°; C2-C3-O4-C5 103°; C3-O4-C5-C6 78°; C2-C3-C19-C20 74°; O4 on C5 equatorial; C10 on C9 equatorial; C17 on C18 equatorial | 1.26 |
| 4 | Br1-C2-C3-O4 -174°; C2-C3-O4-C5 101°; C3-O4-C5-C6 82°; C2-C3-C19-C20 69°; O4 on C5 equatorial; C10 on C9 equatorial; C17 on C18 equatorial | 3.53 |
| 5 | Br1-C2-C3-O4 64°; C2-C3-O4-C5 89°; C3-O4-C5-C6 83°; C2-C3-C19-C20 91°; O4 on C5 equatorial; C10 on C9 equatorial; C17 on C18 equatorial | 3.65 |

BrC[C@H](O[C@H]1CCN[C@@H]2c3scnc3SCC[C@H]12)[C@H]1CCSO1:

| conformer | shape | relative energy (kJ/mol) |
| --- | --- | --- |
| 1 | Br1-C2-C3-O4 -177°; C2-C3-O4-C5 131°; C3-O4-C5-C6 159°; C2-C3-C19-C20 68°; O4 on C5 axial; C10 on C9 equatorial; C17 on C18 axial | 0.00 |
| 2 | Br1-C2-C3-O4 53°; C2-C3-O4-C5 106°; C3-O4-C5-C6 173°; C2-C3-C19-C20 -173°; O4 on C5 axial; C10 on C9 equatorial; C17 on C18 axial | 0.87 |
| 3 | Br1-C2-C3-O4 -73°; C2-C3-O4-C5 149°; C3-O4-C5-C6 157°; C2-C3-C19-C20 -77°; O4 on C5 axial; C10 on C9 equatorial; C17 on C18 axial | 3.83 |
| 4 | Br1-C2-C3-O4 -54°; C2-C3-O4-C5 -56°; C3-O4-C5-C6 139°; C2-C3-C19-C20 -169°; O4 on C5 axial; C10 on C9 equatorial; C17 on C18 axial | 11.09 |
| 5 | Br1-C2-C3-O4 -65°; C2-C3-O4-C5 -28°; C3-O4-C5-C6 167°; C2-C3-C19-C20 -171°; O4 on C5 axial; C10 on C9 equatorial; C17 on C18 axial | 13.41 |